Calculated effects of one substituent (isolated molecules, 298.15 K, from a machine-learned potential, ±0.02 eV):

**Bond dissociation enthalpy**

| substituent | molecule | product | bond dissociation enthalpy (eV) |
| --- | --- | --- | --- |
| ethyl | CCCNc1cccc(-c2ccccc2)c1 | CCCNc1c[c]cc(-c2ccccc2)c1 + [H] | 4.867 |
| isopropyl | CC(C)CNc1cccc(-c2ccccc2)c1 | CC(C)CNc1c[c]cc(-c2ccccc2)c1 + [H] | 4.869 |
| amino | NCNc1cccc(-c2ccccc2)c1 | NCNc1c[c]cc(-c2ccccc2)c1 + [H] | 4.873 |
| formyl | O=CCNc1cccc(-c2ccccc2)c1 | O=CCNc1c[c]cc(-c2ccccc2)c1 + [H] | 4.878 |
| hydroxy | OCNc1cccc(-c2ccccc2)c1 | OCNc1c[c]cc(-c2ccccc2)c1 + [H] | 4.878 |
| acetoxy | CC(=O)OCNc1cccc(-c2ccccc2)c1 | CC(=O)OCNc1c[c]cc(-c2ccccc2)c1 + [H] | 4.881 |
| fluoro | FCNc1cccc(-c2ccccc2)c1 | FCNc1c[c]cc(-c2ccccc2)c1 + [H] | 4.884 |
| chloro | ClCNc1cccc(-c2ccccc2)c1 | ClCNc1c[c]cc(-c2ccccc2)c1 + [H] | 4.887 |

| substituent | molecule | product | bond dissociation enthalpy (eV) |
| --- | --- | --- | --- |
| methyl | Cc1ccc(N(C)C)nn1 | Cc1c[c]c(N(C)C)nn1 + [H] | 4.707 |
| ethyl | CCc1ccc(N(C)C)nn1 | CCc1c[c]c(N(C)C)nn1 + [H] | 4.708 |
| methoxy | COc1ccc(N(C)C)nn1 | COc1c[c]c(N(C)C)nn1 + [H] | 4.730 |
| acetyl | CC(=O)c1ccc(N(C)C)nn1 | CC(=O)c1c[c]c(N(C)C)nn1 + [H] | 4.731 |
| methoxycarbonyl | COC(=O)c1ccc(N(C)C)nn1 | COC(=O)c1c[c]c(N(C)C)nn1 + [H] | 4.736 |
| formyl | CN(C)c1ccc(C=O)nn1 | CN(C)c1[c]cc(C=O)nn1 + [H] | 4.739 |
| hydroxy | CN(C)c1ccc(O)nn1 | CN(C)c1[c]cc(O)nn1 + [H] | 4.749 |
| carboxy | CN(C)c1ccc(C(=O)O)nn1 | CN(C)c1[c]cc(C(=O)O)nn1 + [H] | 4.774 |

**Proton affinity**

| substituent | molecule | product | proton affinity (eV) |
| --- | --- | --- | --- |
| methylsulfonyl | CS(=O)(=O)c1cc(N)n[nH]1 | CS(=O)(=O)c1cc(N)[nH+][nH]1 | 9.202 |
| acetyl | CC(=O)c1cc(N)n[nH]1 | CC(=O)c1cc(N)[nH+][nH]1 | 9.404 |
| bromo | Nc1cc(Br)[nH]n1 | Nc1cc(Br)[nH][nH+]1 | 9.423 |
| methoxycarbonyl | COC(=O)c1cc(N)n[nH]1 | COC(=O)c1cc(N)[nH+][nH]1 | 9.446 |
| H | Nc1cc[nH]n1 | Nc1cc[nH][nH+]1 | 9.559 |
| phenyl | Nc1cc(-c2ccccc2)[nH]n1 | Nc1cc(-c2ccccc2)[nH][nH+]1 | 9.820 |
| tert-butyl | CC(C)(C)c1cc(N)n[nH]1 | CC(C)(C)c1cc(N)[nH+][nH]1 | 9.874 |
| methoxy | COc1cc(N)n[nH]1 | COc1cc(N)[nH+][nH]1 | 9.878 |